Bond lengths and angles, computed (isolated molecules, atoms numbered as in the SMILES, hydrogens last)

C=CC/C=C\C=N/C#CC

bond: length (Å)
- C1=C2: 1.332
- C2-C3: 1.503
- C3-C4: 1.501
- C4=C5: 1.344
- C5-C6: 1.451
- C6=N7: 1.290
- N7-C8: 1.346
- C8#C9: 1.210
- C9-C10: 1.459
- C1-H11: 1.080
- C1-H12: 1.082
- C2-H13: 1.084
- C3-H14: 1.092
- C3-H15: 1.089
- C4-H16: 1.084
- C5-H17: 1.083
- C6-H18: 1.084
- C10-H19: 1.089
- C10-H20: 1.088
- C10-H21: 1.089

angle: value (degrees)
- C1-C2-C3: 124.2
- C2-C3-C4: 110.7
- C3-C4-C5: 127.5
- C4-C5-C6: 124.9
- C5-C6-N7: 125.9
- C6-N7-C8: 120.0
- N7-C8-C9: 173.7
- C8-C9-C10: 179.7

C=CC/C=C/C=N/C#N

bond: length (Å)
- C1=C2: 1.331
- C2-C3: 1.496
- C3-C4: 1.498
- C4=C5: 1.341
- C5-C6: 1.443
- C6=N7: 1.289
- N7-C8: 1.344
- C8#N9: 1.162
- C1-H10: 1.080
- C1-H11: 1.082
- C2-H12: 1.084
- C3-H13: 1.094
- C3-H14: 1.094
- C4-H15: 1.086
- C5-H16: 1.082
- C6-H17: 1.091

angle: value (degrees)
- C1-C2-C3: 123.9
- C2-C3-C4: 114.6
- C3-C4-C5: 125.5
- C4-C5-C6: 120.6
- C5-C6-N7: 120.6
- C6-N7-C8: 117.3
- N7-C8-N9: 175.3

C=CC/C=C/C=N\C(=C)C

bond: length (Å)
- C1=C2: 1.331
- C2-C3: 1.502
- C3-C4: 1.498
- C4=C5: 1.339
- C5-C6: 1.460
- C6=N7: 1.278
- N7-C8: 1.409
- C8=C9: 1.337
- C8-C10: 1.497
- C1-H11: 1.080
- C1-H12: 1.082
- C2-H13: 1.084
- C3-H14: 1.092
- C3-H15: 1.092
- C4-H16: 1.087
- C5-H17: 1.082
- C6-H18: 1.089
- C9-H19: 1.080
- C9-H20: 1.080
- C10-H21: 1.091
- C10-H22: 1.087
- C10-H23: 1.089

angle: value (degrees)
- C1-C2-C3: 124.2
- C2-C3-C4: 111.4
- C3-C4-C5: 124.7
- C4-C5-C6: 120.9
- C5-C6-N7: 127.9
- C6-N7-C8: 120.7
- N7-C8-C9: 122.5
- N7-C8-C10: 113.4
- C9-C8-C10: 123.9

C=CC/C=C\C=N\C(=C)C

bond: length (Å)
- C1=C2: 1.332
- C2-C3: 1.503
- C3-C4: 1.501
- C4=C5: 1.342
- C5-C6: 1.454
- C6=N7: 1.279
- N7-C8: 1.408
- C8=C9: 1.338
- C8-C10: 1.496
- C1-H11: 1.080
- C1-H12: 1.082
- C2-H13: 1.085
- C3-H14: 1.090
- C3-H15: 1.092
- C4-H16: 1.084
- C5-H17: 1.082
- C6-H18: 1.092
- C9-H19: 1.080
- C9-H20: 1.080
- C10-H21: 1.090
- C10-H22: 1.087
- C10-H23: 1.089

angle: value (degrees)
- C1-C2-C3: 124.2
- C2-C3-C4: 110.9
- C3-C4-C5: 127.4
- C4-C5-C6: 125.5
- C5-C6-N7: 120.4
- C6-N7-C8: 117.8
- N7-C8-C9: 122.2
- N7-C8-C10: 113.7
- C9-C8-C10: 124.0

C=CC/C=C/C=N\C=C

bond: length (Å)
- C1=C2: 1.331
- C2-C3: 1.496
- C3-C4: 1.501
- C4=C5: 1.340
- C5-C6: 1.459
- C6=N7: 1.285
- N7-C8: 1.398
- C8=C9: 1.336
- C1-H10: 1.082
- C1-H11: 1.080
- C2-H12: 1.085
- C3-H13: 1.094
- C3-H14: 1.094
- C4-H15: 1.086
- C5-H16: 1.081
- C6-H17: 1.089
- C8-H18: 1.086
- C9-H19: 1.080
- C9-H20: 1.079

angle: value (degrees)
- C1-C2-C3: 124.3
- C2-C3-C4: 114.3
- C3-C4-C5: 125.4
- C4-C5-C6: 120.4
- C5-C6-N7: 129.5
- C6-N7-C8: 120.2
- N7-C8-C9: 119.8